Proton affinities (computed, isolated molecules, 298.15 K, ±0.02 eV)

CSCC=CCC1CC1

| ion formed | atom | proton affinity (eV) |
| --- | --- | --- |
| C[SH+]CC=CCC1CC1 | S | 8.865 |

CSCC=CCC=O

| ion formed | atom | proton affinity (eV) |
| --- | --- | --- |
| C[SH+]CC=CCC=O | S | 8.903 |